# Bond dissociation enthalpies, calculated (isolated molecules, 298.15 K, ±2 kJ/mol)

## O=C(O)N1CCC(S)CC1

bond,radicals formed,bond dissociation enthalpy (kJ/mol)
O-H,[O]C(=O)N1CCC(S)CC1 + [H],452
C-O,O=[C]N1CCC(S)CC1 + [OH],451
C-H,O=C(O)N1C[CH]C(S)CC1 + [H],419
C-N,O=[C]O + SC1CC[N]CC1,408
C-H,O=C(O)N1[CH]CC(S)CC1 + [H],395
C-H,O=C(O)N1CC[C](S)CC1 + [H],390
S-H,O=C(O)N1CCC([S])CC1 + [H],368
C-S,O=C(O)N1CC[CH]CC1 + [SH],312

## CC(=O)CC(C)=CS

bond,radicals formed,bond dissociation enthalpy (kJ/mol)
C-H,CC(=O)CC(C)=[C]S + [H],440
C-C,CC(=O)C[C]=CS + [CH3],417
C-H,[CH2]C(=O)CC(C)=CS + [H],402
C-C,[CH2]C(C)=O + C[C]=CS,392
C-S,[CH]=C(C)CC(C)=O + [SH],369
C-H,[CH2]C(=CS)CC(C)=O + [H],357
C-C,[CH3] + CC(=CS)C[C]=O,356
C-H,CC(=O)[CH]C(C)=CS + [H],338
S-H,CC(=O)CC(C)=C[S] + [H],326
C-C,C[C]=O + [CH2]C(C)=CS,282

## CC(C)(C)C(=O)C=CC(O)C1CCC1

bond,radicals formed,bond dissociation enthalpy (kJ/mol)
C-H,CC(C)(C)C(=O)C=[C]C(O)C1CCC1 + [H],446
O-H,CC(C)(C)C(=O)C=CC([O])C1CCC1 + [H],444
C-H,CC(C)(C)C(=O)[C]=CC(O)C1CCC1 + [H],444
C-H,[CH2]C(C)(C)C(=O)C=CC(O)C1CCC1 + [H],425
C-H,CC(C)(C)C(=O)C=CC(O)C1[CH]CC1 + [H],420
C-H,CC(C)(C)C(=O)C=CC(O)C1C[CH]C1 + [H],420
C-H,CC(C)(C)C(=O)C=CC(O)[C]1CCC1 + [H],419
C-C,[CH]=CC(=O)C(C)(C)C + O[CH]C1CCC1,414
C-C,CC(C)(C)[C]=O + [CH]=CC(O)C1CCC1,400
C-C,C[C](C)C + O=[C]C=CC(O)C1CCC1,334
C-O,CC(C)(C)C(=O)C=C[CH]C1CCC1 + [OH],327
C-C,[CH3] + C[C](C)C(=O)C=CC(O)C1CCC1,325
C-C,CC(C)(C)C(=O)C=C[CH]O + [CH]1CCC1,289
C-H,CC(C)(C)C(=O)C=C[C](O)C1CCC1 + [H],275

## NCC(NC(=O)c1ccccc1)[N+](=O)[O-]

bond,radicals formed,bond dissociation enthalpy (kJ/mol)
C-H,NCC(NC(=O)c1c[c]ccc1)[N+](=O)[O-] + [H],473
C-H,NCC(NC(=O)c1cc[c]cc1)[N+](=O)[O-] + [H],472
C-H,NCC(NC(=O)c1[c]cccc1)[N+](=O)[O-] + [H],466
N-H,NCC([N]C(=O)c1ccccc1)[N+](=O)[O-] + [H],464
C-C,NCC(N[C]=O)[N+](=O)[O-] + [c]1ccccc1,434
N-H,[NH]CC(NC(=O)c1ccccc1)[N+](=O)[O-] + [H],425
C-N,[NH]C(CN)[N+](=O)[O-] + O=[C]c1ccccc1,410
C-N,NC[CH][N+](=O)[O-] + [NH]C(=O)c1ccccc1,401
C-H,N[CH]C(NC(=O)c1ccccc1)[N+](=O)[O-] + [H],389
C-H,NC[C](NC(=O)c1ccccc1)[N+](=O)[O-] + [H],377
C-N,[NH2] + [CH2]C(NC(=O)c1ccccc1)[N+](=O)[O-],376
C-C,[CH2]N + O=C(N[CH][N+](=O)[O-])c1ccccc1,313
C-N,NC[CH]NC(=O)c1ccccc1 + O=[N+][O-],236